# Computed reaction enthalpies from bond strengths (isolated molecules, 298.15 K, bond dissociation enthalpies in kcal/mol, ±0.5 kcal/mol)

NC(=O)CCCCl + Cl (hydrogen chloride) → NC(=O)Cl + CCCCl; broken C-C in NC(=O)CCCCl 88.8, Cl-H in Cl (hydrogen chloride) 103.0; formed C-Cl in NC(=O)Cl 84.4, C-H in CCCCl 101.9; ΔH 191.8 - 186.3 = 5.5 kcal/mol